Calculated positions (bohr), relaxed molecules. Atoms in the order of the SMILES, hydrogens last

{"atoms": ["N", "C", "C", "C", "C", "C", "C", "N", "C", "C", "C", "C", "N", "C", "C", "H", "H", "H", "H", "H", "H", "H", "H", "H"],
 "positions": [[6.736, -8.249, 3.101], [5.473, -6.55, 2.54], [3.894, -4.46, 1.847], [1.291, -4.604, 2.222], [-0.239, -2.589, 1.529], [0.806, -0.408, 0.469], [-0.766, 1.802, -0.234], [0.226, 4.058, 0.336], [-1.069, 6.141, -0.209], [-3.423, 6.081, -1.372], [-4.436, 3.764, -2.023], [-3.103, 1.554, -1.48], [-4.129, -0.787, -2.123], [3.426, -0.271, 0.141], [4.963, -2.278, 0.81], [0.481, -6.278, 3.066], [-2.251, -2.695, 1.86], [-0.19, 7.913, 0.305], [-4.425, 7.813, -1.774], [-6.248, 3.641, -2.966], [-5.372, -0.698, -3.563], [-2.847, -2.166, -2.399], [4.23, 1.439, -0.626], [6.983, -2.174, 0.542]]}

Bonds of each atom but hydrogen, with their lengths:
N1: C2 2.190
C2: N1 2.190, C3 2.710
C3: C2 2.710, C4 2.634, C15 2.642
C4: C3 2.634, C5 2.623, H16 2.042
C5: C4 2.623, C6 2.641, H17 2.042
C6: C5 2.641, C7 2.802, C14 2.644
C7: C6 2.802, N8 2.530, C12 2.660
N8: C7 2.530, C9 2.513
C9: N8 2.513, C10 2.626, H18 2.044
C10: C9 2.626, C11 2.611, H19 2.041
C11: C10 2.611, C12 2.637, H20 2.046
C12: C7 2.660, C11 2.637, N13 2.636
N13: C12 2.636, H21 1.904, H22 1.903
C14: C6 2.644, C15 2.615, H23 2.039
C15: C3 2.642, C14 2.615, H24 2.040

Triple bond: N1#C2
Aromatic bonds: C3:C4, C3:C15, C4:C5, C5:C6, C6:C14, C7:N8, C7:C12, N8:C9, C9:C10, C10:C11, C11:C12, C14:C15

SMILES: N#Cc1ccc(-c2ncccc2N)cc1

---

{"atoms": ["O", "C", "C", "B", "O", "O", "C", "C", "C", "N", "O", "O", "H", "H", "H", "H", "H", "H", "H", "H"],
 "positions": [[1.951, -2.134, 3.099], [1.519, -1.017, 1.158], [-0.045, -1.937, -1.032], [-2.782, -2.723, -0.026], [-4.792, -2.263, -1.548], [-3.101, -3.872, 2.235], [0.039, 0.206, -2.982], [0.483, 2.591, -1.388], [2.373, 1.693, 0.58], [2.431, 3.205, 2.947], [0.399, 3.667, 3.938], [4.495, 3.838, 3.752], [0.786, -3.701, -1.717], [-6.346, -2.834, -0.802], [-1.551, -3.971, 3.188], [-1.693, 0.333, -4.075], [1.607, -0.063, -4.291], [1.172, 4.188, -2.479], [-1.252, 3.14, -0.424], [4.304, 1.655, -0.13]]}

Bonds of each atom but hydrogen, with their lengths:
O1: C2 2.281
C2: O1 2.281, C3 2.844, C9 2.900
C3: C2 2.844, B4 3.020, C7 2.899, H13 2.067
B4: C3 3.020, O5 2.563, O6 2.556
O5: B4 2.563, H14 1.816
O6: B4 2.556, H15 1.822
C7: C3 2.899, C8 2.903, H16 2.052, H17 2.060
C8: C7 2.903, C9 2.873, H18 2.053, H19 2.059
C9: C2 2.900, C8 2.873, N10 2.809, H20 2.058
N10: C9 2.809, O11 2.307, O12 2.304
O11: N10 2.307
O12: N10 2.304

Double bonds: O1=C2, N10=O11

SMILES: O=C1[C@@H](B(O)O)CC[C@H]1[N+](=O)[O-]

---

{"atoms": ["C", "C", "C", "C", "O", "C", "C", "C", "C", "C", "C", "H", "H", "H", "H", "H", "H", "H", "H", "H", "H"],
 "positions": [[2.65, 1.394, 0.157], [1.922, 2.539, 2.296], [-0.407, 2.038, 3.737], [-1.933, 4.129, 4.735], [-0.293, 2.742, 6.355], [1.226, -0.497, -1.296], [-1.402, -0.407, -1.552], [-2.678, -2.231, -2.948], [-1.347, -4.167, -4.124], [1.272, -4.253, -3.921], [2.545, -2.427, -2.533], [4.494, 1.876, -0.59], [3.16, 3.931, 3.147], [-1.345, 0.249, 3.408], [-3.932, 3.846, 5.067], [-1.343, 6.05, 4.348], [-2.445, 1.133, -0.709], [-4.709, -2.125, -3.136], [-2.34, -5.582, -5.214], [2.323, -5.739, -4.848], [4.583, -2.497, -2.383]]}

Bonds of each atom but hydrogen, with their lengths:
C1: C2 2.533, C6 2.778, H12 2.047
C2: C1 2.533, C3 2.784, H13 2.048
C3: C2 2.784, C4 2.774, O5 2.713, H14 2.047
C4: C3 2.774, O5 2.690, H15 2.046, H16 2.046
O5: C3 2.713, C4 2.690
C6: C1 2.778, C7 2.642, C11 2.645
C7: C6 2.642, C8 2.628, H17 2.042
C8: C7 2.628, C9 2.627, H18 2.042
C9: C8 2.627, C10 2.628, H19 2.044
C10: C9 2.628, C11 2.623, H20 2.043
C11: C6 2.645, C10 2.623, H21 2.045

Double bond: C1=C2
Aromatic bonds: C6:C7, C6:C11, C7:C8, C8:C9, C9:C10, C10:C11

SMILES: C(=C/[C@@H]1CO1)/c1ccccc1

---

{"atoms": ["C", "C", "C", "C", "O", "Cl", "H", "H", "H"],
 "positions": [[-2.465, 0.237, 3.466], [-1.49, -0.151, 1.449], [-0.309, -0.626, -0.988], [2.232, 0.651, -1.263], [3.31, 1.91, 0.23], [3.554, 0.015, -4.304], [-3.317, 0.582, 5.249], [-1.497, 0.028, -2.54], [-0.015, -2.643, -1.297]]}

Bonds of each atom but hydrogen, with their lengths:
C1: C2 2.274, H7 2.006
C2: C1 2.274, C3 2.749
C3: C2 2.749, C4 2.857, H8 2.061, H9 2.062
C4: C3 2.857, O5 2.231, Cl6 3.376
O5: C4 2.231
Cl6: C4 3.376

Double bond: C4=O5
Triple bond: C1#C2

SMILES: C#CCC(=O)Cl

---

{"atoms": ["O", "C", "C", "F", "C", "C", "C", "C", "C", "C", "H", "H", "H", "H", "H", "H", "H"],
 "positions": [[-1.871, 3.151, -3.639], [-0.494, 2.778, -1.842], [1.258, 4.903, -1.026], [1.439, 5.096, 1.574], [-0.411, 0.299, -0.525], [1.547, -0.361, 1.117], [1.589, -2.747, 2.214], [-0.333, -4.463, 1.704], [-2.295, -3.808, 0.077], [-2.326, -1.44, -1.044], [3.148, 4.569, -1.782], [0.512, 6.663, -1.773], [3.029, 0.974, 1.546], [3.113, -3.259, 3.473], [-0.303, -6.311, 2.572], [-3.788, -5.143, -0.316], [-3.813, -0.899, -2.333]]}

Bonds of each atom but hydrogen, with their lengths:
O1: C2 2.294
C2: O1 2.294, C3 2.872, C5 2.808
C3: C2 2.872, F4 2.613, H11 2.063, H12 2.052
F4: C3 2.613
C5: C2 2.808, C6 2.639, C10 2.638
C6: C5 2.639, C7 2.626, H13 2.040
C7: C6 2.626, C8 2.627, H14 2.042
C8: C7 2.627, C9 2.632, H15 2.042
C9: C8 2.632, C10 2.620, H16 2.041
C10: C5 2.638, C9 2.620, H17 2.041

Double bond: O1=C2
Aromatic bonds: C5:C6, C5:C10, C6:C7, C7:C8, C8:C9, C9:C10

SMILES: O=C(CF)c1ccccc1

---

{"atoms": ["C", "Si", "C", "C", "N", "C", "C", "C", "C", "C", "C", "C", "Cl", "C", "C", "H", "H", "H", "H", "H", "H", "H", "H", "H", "H", "H", "H", "H", "H", "H", "H"],
 "positions": [[0.714, -7.716, -1.023], [2.497, -4.694, -0.782], [2.519, -3.573, 2.571], [5.79, -5.08, -1.955], [1.015, -2.543, -2.807], [0.176, -0.405, -2.084], [-0.967, 1.369, -3.87], [-2.074, 3.578, -3.267], [-2.566, 4.564, -0.716], [-2.216, 7.14, -0.243], [-2.64, 8.158, 2.136], [-3.469, 6.582, 4.066], [-4.02, 7.831, 7.036], [-3.895, 4.031, 3.639], [-3.447, 3.038, 1.25], [1.623, -9.195, 0.09], [-1.215, -7.497, -0.331], [0.619, -8.35, -2.98], [3.596, -1.831, 2.797], [3.384, -4.998, 3.788], [0.61, -3.237, 3.275], [6.811, -6.492, -0.853], [6.827, -3.303, -1.828], [5.795, -5.676, -3.927], [0.326, 0.249, -0.123], [-0.787, 0.84, -5.839], [-2.657, 4.796, -4.807], [-1.577, 8.361, -1.755], [-2.341, 10.143, 2.501], [-4.588, 2.85, 5.151], [-3.84, 1.064, 0.897]]}

Bonds of each atom but hydrogen, with their lengths:
C1: Si2 3.517, H16 2.062, H17 2.061, H18 2.059
Si2: C1 3.517, C3 3.535, C4 3.517, N5 3.305
C3: Si2 3.535, H19 2.060, H20 2.064, H21 2.062
C4: Si2 3.517, H22 2.062, H23 2.061, H24 2.060
N5: Si2 3.305, C6 2.408
C6: N5 2.408, C7 2.765, H25 2.073
C7: C6 2.765, C8 2.543, H26 2.047
C8: C7 2.543, C9 2.779, H27 2.048
C9: C8 2.779, C10 2.642, C15 2.640
C10: C9 2.642, C11 2.622, H28 2.046
C11: C10 2.622, C12 2.626, H29 2.040
C12: C11 2.626, Cl13 3.269, C14 2.621
Cl13: C12 3.269
C14: C12 2.621, C15 2.626, H30 2.040
C15: C9 2.640, C14 2.626, H31 2.043

Double bonds: N5=C6, C7=C8
Aromatic bonds: C9:C10, C9:C15, C10:C11, C11:C12, C12:C14, C14:C15

SMILES: C[Si](C)(C)/N=C/C=C\c1ccc(Cl)cc1

---

{"atoms": ["C", "C", "C", "C", "C", "C", "C", "C", "C", "C", "C", "C", "Cl", "C", "C", "H", "H", "H", "H", "H", "H", "H", "H", "H", "H", "H", "H", "H", "H", "H"],
 "positions": [[8.063, -3.57, -6.439], [6.19, -1.912, -6.158], [3.731, -2.476, -4.875], [3.347, -0.872, -2.547], [4.453, -1.715, -0.09], [1.619, -1.815, -0.481], [-0.004, -0.021, 0.876], [-2.384, -0.514, 1.582], [-4.078, 1.219, 2.924], [-6.677, 0.744, 2.912], [-8.369, 2.343, 4.127], [-7.451, 4.448, 5.387], [-9.533, 6.449, 6.928], [-4.875, 4.96, 5.454], [-3.211, 3.346, 4.237], [7.887, -5.49, -5.755], [9.81, -3.059, -7.361], [6.43, -0.002, -6.865], [2.166, -2.153, -6.187], [3.676, -4.47, -4.34], [3.299, 1.148, -2.876], [5.163, -0.301, 1.2], [5.465, -3.486, -0.076], [0.813, -3.671, -0.784], [0.821, 1.817, 1.276], [-3.186, -2.338, 1.095], [-7.387, -0.897, 1.924], [-10.374, 1.963, 4.101], [-4.193, 6.592, 6.473], [-1.207, 3.732, 4.341]]}

Bonds of each atom but hydrogen, with their lengths:
C1: C2 2.517, H16 2.046, H17 2.040
C2: C1 2.517, C3 2.830, H18 2.051
C3: C2 2.830, C4 2.853, H19 2.068, H20 2.065
C4: C3 2.853, C5 2.823, C6 2.854, H21 2.047
C5: C4 2.823, C6 2.863, H22 2.041, H23 2.040
C6: C4 2.854, C5 2.863, C7 2.774, H24 2.046
C7: C6 2.774, C8 2.531, H25 2.054
C8: C7 2.531, C9 2.770, H26 2.051
C9: C8 2.770, C10 2.642, C15 2.646
C10: C9 2.642, C11 2.626, H27 2.043
C11: C10 2.626, C12 2.619, H28 2.041
C12: C11 2.619, Cl13 3.273, C14 2.627
Cl13: C12 3.273
C14: C12 2.627, C15 2.618, H29 2.041
C15: C9 2.646, C14 2.618, H30 2.043

Double bonds: C1=C2, C7=C8
Aromatic bonds: C9:C10, C9:C15, C10:C11, C11:C12, C12:C14, C14:C15

SMILES: C=CC[C@@H]1C[C@H]1/C=C/c1ccc(Cl)cc1

---

{"atoms": ["C", "C", "C", "C", "C", "O", "C", "C", "H", "H", "H", "H", "H", "H", "H", "H", "H", "H"],
 "positions": [[-0.968, 7.461, -0.818], [0.388, 5.912, 0.155], [2.029, 4.027, 1.328], [1.267, 1.324, 0.853], [-0.761, 0.676, -0.502], [-1.586, -1.687, -1.03], [-0.129, -3.705, -0.03], [-1.362, -6.146, -0.83], [-2.155, 8.837, -1.668], [2.084, 4.38, 3.36], [3.955, 4.325, 0.647], [2.48, -0.09, 1.687], [-1.979, 2.082, -1.343], [1.804, -3.574, -0.75], [-0.059, -3.544, 2.029], [-1.426, -6.283, -2.881], [-3.283, -6.253, -0.108], [-0.295, -7.744, -0.096]]}

Bonds of each atom but hydrogen, with their lengths:
C1: C2 2.277, H9 2.006
C2: C1 2.277, C3 2.761
C3: C2 2.761, C4 2.848, H10 2.063, H11 2.064
C4: C3 2.848, C5 2.524, H12 2.041
C5: C4 2.524, O6 2.558, H13 2.041
O6: C5 2.558, C7 2.682
C7: O6 2.682, C8 2.849, H14 2.067, H15 2.066
C8: C7 2.849, H16 2.057, H17 2.055, H18 2.057

Double bond: C4=C5
Triple bond: C1#C2

SMILES: C#CC/C=C/OCC